Calculated enthalpies of isomers (gas phase, 298.15 K)

C8H12N2O4 (±0.2 kcal/mol):

isomer: enthalpy above the lowest of these (kcal/mol)
- COC(=O)[C@H]1C[C@H](/C(=N/O)C(N)=O)C1: 2.3
- COC(=O)[C@H]1C[C@@H](/C(=N/O)C(N)=O)C1: 1.8
- COC(=O)[C@H]1C[C@@H](/C(=N\O)C(N)=O)C1: 0.1
- COC(=O)[C@H]1C[C@H](/C(=N\O)C(N)=O)C1: 0.0

C9H16N2O3S2 (±0.3 kcal/mol):

- CO[C@@]1(C)[C@H]([C@@H](N)S)S[C@H](C=O)[C@@H]1C(N)=O: 3.1
- CO[C@@]1(C)[C@@H]([C@@H](N)S)S[C@H](C=O)[C@@H]1C(N)=O: 2.9
- CO[C@@]1(C)[C@@H]([C@@H](N)S)S[C@@H](C=O)[C@H]1C(N)=O: 2.9
- CO[C@@]1(C)[C@@H]([C@H](N)S)S[C@@H](C=O)[C@@H]1C(N)=O: 0.0

C13H14FN3O3 (±0.9 kcal/mol):

- COc1noc(C(=O)[C@@H](F)CCCc2cccnc2)n1: 57.9
- CC(=O)NC(=O)[C@@H]1N[C@@H](C=O)Nc2cc(F)cc(C)c21: 0.0